# Conformers (calculated, isolated molecules, atoms numbered as in the SMILES, hydrogens last, ±0.4 kJ/mol)

## C=C[C@H](CCl)N/C=C/C#CC

conformer: shape | ΔE (kJ/mol)
1: C1-C2-C3-C4 -100°; C2-C3-C4-Cl5 -180°; C2-C3-N6-C7 -77°; C3-N6-C7-C8 14° | 0.00
2: C1-C2-C3-C4 -113°; C2-C3-C4-Cl5 179°; C2-C3-N6-C7 -64°; C3-N6-C7-C8 -147° | 1.85
3: C1-C2-C3-C4 -119°; C2-C3-C4-Cl5 73°; C2-C3-N6-C7 -155°; C3-N6-C7-C8 -12° | 3.75
4: C1-C2-C3-C4 -119°; C2-C3-C4-Cl5 -64°; C2-C3-N6-C7 -66°; C3-N6-C7-C8 149° | 4.51
5: C1-C2-C3-C4 2°; C2-C3-C4-Cl5 74°; C2-C3-N6-C7 -162°; C3-N6-C7-C8 10° | 4.96

## C=C[C@H](CCl)N/C=C\C#CC

1: C1-C2-C3-C4 -113°; C2-C3-C4-Cl5 179°; C2-C3-N6-C7 -62°; C3-N6-C7-C8 -151° | 0.00
2: C1-C2-C3-C4 -118°; C2-C3-C4-Cl5 -64°; C2-C3-N6-C7 -65°; C3-N6-C7-C8 152° | 2.36
3: C1-C2-C3-C4 134°; C2-C3-C4-Cl5 66°; C2-C3-N6-C7 -164°; C3-N6-C7-C8 -152° | 2.41
4: C1-C2-C3-C4 138°; C2-C3-C4-Cl5 -63°; C2-C3-N6-C7 -160°; C3-N6-C7-C8 -148° | 2.83
5: C1-C2-C3-C4 131°; C2-C3-C4-Cl5 171°; C2-C3-N6-C7 -149°; C3-N6-C7-C8 -162° | 6.40

## CSCNS(=O)(=O)c1cccc(C#N)c1

1: C1-S2-C3-N4 -68°; S2-C3-N4-S5 164°; C3-N4-S5-O6 -48°; N4-S5-C8-C9 89° | 0.00
2: C1-S2-C3-N4 -67°; S2-C3-N4-S5 163°; C3-N4-S5-O6 179°; N4-S5-C8-C9 -90° | 0.28
3: C1-S2-C3-N4 65°; S2-C3-N4-S5 -161°; C3-N4-S5-O6 -164°; N4-S5-C8-C9 -113° | 3.78
4: C1-S2-C3-N4 67°; S2-C3-N4-S5 -163°; C3-N4-S5-O6 -161°; N4-S5-C8-C9 76° | 4.05

## COC[C@H](Cl)Cc1ccc(F)cc1

1: C1-O2-C3-C4 -180°; O2-C3-C4-Cl5 -178°; C3-C4-C6-C7 53°; C4-C6-C7-C8 -91° | 0.00
2: C1-O2-C3-C4 -176°; O2-C3-C4-Cl5 71°; C3-C4-C6-C7 -61°; C4-C6-C7-C8 -80° | 2.95
3: C1-O2-C3-C4 180°; O2-C3-C4-Cl5 -175°; C3-C4-C6-C7 -172°; C4-C6-C7-C8 -98° | 2.99
4: C1-O2-C3-C4 80°; O2-C3-C4-Cl5 179°; C3-C4-C6-C7 56°; C4-C6-C7-C8 -88° | 5.15
5: C1-O2-C3-C4 82°; O2-C3-C4-Cl5 -176°; C3-C4-C6-C7 -170°; C4-C6-C7-C8 -98° | 7.05

## CC(=O)Nc1ccc(O)nc1

1: C1-C2-N4-C5 -176°; C2-N4-C5-C6 -4°; C7-C8-O9-H18 -180° | 0.00
2: C1-C2-N4-C5 176°; C2-N4-C5-C6 -177°; C7-C8-O9-H18 -180° | 3.17
3: C1-C2-N4-C5 178°; C2-N4-C5-C6 3°; C7-C8-O9-H18 0° | 18.86
4: C1-C2-N4-C5 0°; C2-N4-C5-C6 0°; C7-C8-O9-H18 180° | 19.07
5: C1-C2-N4-C5 0°; C2-N4-C5-C6 -180°; C7-C8-O9-H18 180° | 19.41

## NC(=O)C[C@H](O[C@H]1COCc2[nH]ncc21)OC(F)(F)F

1: H21-N1-C2-O3 -169°; N1-C2-C4-C5 -54°; C2-C4-C5-O6 66°; C4-C5-O6-C7 169°; C5-O6-C7-C8 171°; hydrogen bond N1-H···O6 2.09 Å | 0.00
2: H21-N1-C2-O3 5°; N1-C2-C4-C5 144°; C2-C4-C5-O6 -66°; C4-C5-O6-C7 161°; C5-O6-C7-C8 113° | 0.96
3: H21-N1-C2-O3 166°; N1-C2-C4-C5 133°; C2-C4-C5-O6 -65°; C4-C5-O6-C7 155°; C5-O6-C7-C8 106° | 7.42
4: H21-N1-C2-O3 173°; N1-C2-C4-C5 148°; C2-C4-C5-O6 -68°; C4-C5-O6-C7 156°; C5-O6-C7-C8 -53° | 8.32